Enthalpies of isomers, calculated (gas phase, 298.15 K)

**C9H6ClF2N5O (±0.3 kcal/mol)**

{"isomer": "FC(F)/C(=C\\c1cccc(Cl)n1)Oc1nn[nH]n1", "enthalpy_above_the_lowest_of_these_kcal_per_mol": 2.0}
{"isomer": "FC(F)/C(=C/c1cccc(Cl)n1)Oc1nn[nH]n1", "enthalpy_above_the_lowest_of_these_kcal_per_mol": 0.0}

**C6H4N2O4S (±0.6 kcal/mol)**

{"isomer": "O=C(O)c1cc([N+](=O)[O-])cc(S)n1", "enthalpy_above_the_lowest_of_these_kcal_per_mol": 73.3}
{"isomer": "O=C(O)c1cc(S)nc(C(=O)O)n1", "enthalpy_above_the_lowest_of_these_kcal_per_mol": 0.0}

**C11H9NO2 (±0.2 kcal/mol)**

{"isomer": "C(=N/c1ccccc1)/Oc1ccoc1", "enthalpy_above_the_lowest_of_these_kcal_per_mol": 4.1}
{"isomer": "C(=N\\c1ccccc1)/Oc1ccoc1", "enthalpy_above_the_lowest_of_these_kcal_per_mol": 0.0}